Heats of reaction (computed, gas phase, 298.15 K, from a machine-learned potential, ±0.6 kcal/mol)

reaction: type | heat of reaction (kcal/mol) | Gibbs energy of reaction (kcal/mol)
CC(=O)CCCS(C)=O + ClCl ⇌ CC(=O)C(Cl)CCS(C)=O + Cl: chlorination of a saturated carbon | -28.5 | -27.8
CC(=O)CCCS(C)=O + NO ⇌ CC(CCCS(C)=O)=NO + O: oxime formation | -9.0 | -7.5
CC(=O)CCCc1ccccc1 + CO ⇌ COC(C)(O)CCCc1ccccc1: addition of methanol to the carbonyl group | -8.2 | 5.7
CC(=O)CCCc1ccccc1 + NO ⇌ CC(CCCc1ccccc1)=NO + O: oxime formation | -10.0 | -8.0
CC(=O)CCF + [H][H] ⇌ CC(O)CCF: hydrogenation of the C=O bond | -14.7 | -4.8
CC(=O)CCF + C#N ⇌ CC(O)(C#N)CCF: addition of hydrogen cyanide to the carbonyl group | -11.7 | 0.8
CC(=O)CCO + [H][H] ⇌ CC(O)CCO: hydrogenation of the C=O bond | -12.9 | -3.6
CC(=O)CCO + CN ⇌ CN=C(C)CCO + O: imine formation with methylamine | -1.1 | 0.1
CC(=O)CCOC(C)=O + ClCl ⇌ CC(=O)OCC(Cl)C(C)=O + Cl: chlorination of a saturated carbon | -27.6 | -26.0
CC(=O)CCOC(C)=O + CN ⇌ CN=C(C)CCOC(C)=O + O: imine formation with methylamine | 0.2 | 1.8
CC(=O)CCS + O ⇌ CC(O)(O)CCS: hydration of the carbonyl group | -5.5 | 7.0
CC(=O)CCS + CO ⇌ COC(C)(O)CCS: addition of methanol to the carbonyl group | -7.3 | 6.0
CC(=O)CC[SiH3] + C ⇌ CC + O=CCC[SiH3]: exchange of groups with methane | 9.9 | 9.6
CC(=O)CC[SiH3] + CN ⇌ CN=C(C)CC[SiH3] + O: imine formation with methylamine | 0.1 | 1.4
CC(=O)CCc1ccccc1 + NO ⇌ CC(CCc1ccccc1)=NO + O: oxime formation | -11.0 | -9.0
CC(=O)CCc1ccccc1 + CO ⇌ COC(C)(O)CCc1ccccc1: addition of methanol to the carbonyl group | -8.1 | 5.3
CC(=O)CCc1ccncc1 + CO ⇌ COC(C)(O)CCc1ccncc1: addition of methanol to the carbonyl group | -8.5 | 5.4
CC(=O)CCc1ccncc1 + ClCl ⇌ CC(=O)CCc1ccnc(Cl)c1 + Cl: chlorination of the aromatic ring | -31.2 | -30.5
CC(=O)NCCCC#N + C ⇌ CCC#N + CCNC(C)=O: exchange of groups with methane | 4.2 | 0.8
CC(=O)NCCCC#N + O ⇌ CC(=O)O + N#CCCCN: hydrolysis of the C(=O)-N bond | 6.2 | 4.1
CC(=O)NCCCO + O ⇌ CC(=O)O + NCCCO: hydrolysis of the C(=O)-N bond | 4.5 | 4.0
CC(=O)NCCCO ⇌ CC(=O)NCCC=O + [H][H]: loss of hydrogen from the alcohol | 15.8 | 7.3
CC(=O)NCCCl ⇌ C=CNC(C)=O + Cl: loss of hydrogen chloride | 12.4 | 2.0
CC(=O)NCCCl + ClCl ⇌ CC(=O)NC(Cl)CCl + Cl: chlorination of a saturated carbon | -29.3 | -28.6